Reaction energies (computed, gas phase, 298.15 K, ±0.6 kcal/mol)

| reaction | type | ΔH (kcal/mol) | ΔG (kcal/mol) |
| --- | --- | --- | --- |
| OCCc1ncco1 ⇌ O=CCc1ncco1 + hydrogen ([H][H]) | loss of hydrogen from the alcohol | 22.0 | 12.3 |
| OCCc1ncco1 + nitric acid (O[N+](=O)[O-]) ⇌ O=[N+]([O-])c1coc(CCO)n1 + water (O) | nitration of the aromatic ring with nitric acid | -24.5 | -23.3 |
| OCCc1ncco1 + chlorine (ClCl) ⇌ OC(Cl)Cc1ncco1 + hydrogen chloride (Cl) | chlorination of a saturated carbon | -33.8 | -33.0 |
| OCCc1ncco1 ⇌ C=Cc1ncco1 + water (O) | loss of water | 10.1 | -1.3 |
| CC(CN)CN(C)C + chlorine (ClCl) ⇌ CC(CN(C)C)C(N)Cl + hydrogen chloride (Cl) | chlorination of a saturated carbon | -35.2 | -34.3 |
| CC(CN)CN(C)C + methane (C) ⇌ CCCN(C)C + ethylamine (CCN) | exchange of groups with methane | 5.1 | 2.3 |
| CC(CN)CN(C)C + methane (C) ⇌ CCCN + CCN(C)C | exchange of groups with methane | 5.1 | 2.2 |
| CC(CN)CN(C)C + chlorine (ClCl) ⇌ CC(CN)C(Cl)N(C)C + hydrogen chloride (Cl) | chlorination of a saturated carbon | -36.0 | -35.7 |